## Computed vibrations of CC(=O)CO/C=C\S(C)(=O)=O, C6H10O4S (gas phase, harmonic)

Frequencies (harmonic, cm-1): 19, 42, 58, 83, 123, 158, 214, 225, 255, 280, 331, 346, 407, 450, 476, 507, 519, 550, 673, 724, 754, 781, 833, 869, 953, 978, 981, 1006, 1027, 1101, 1143, 1171, 1234, 1269, 1323, 1350, 1366, 1375, 1399, 1405, 1457, 1460, 1467, 1474, 1479, 1680, 1781, 3049, 3059, 3061, 3116, 3129, 3144, 3166, 3173, 3181, 3238
Zero-point energy: 4.394 eV
Entropy at 298.15 K (vibrations below 60 cm^-1 counted as 60): 465.5 J/(mol K)
Rotational constants (GHz): 2.260, 0.500, 0.470